Calculated bonds broken and formed (gas phase, 298.15 K, bond dissociation enthalpies in kJ/mol, machine-learned potential, ±2 kJ/mol):

O=C(O)CNC(=O)OCC(=O)O + C → CNC(=O)OCC(=O)O + CC(=O)O; broken N-C in O=C(O)CNC(=O)OCC(=O)O 386.6, C-H in C 438.0; formed N-C in CNC(=O)OCC(=O)O 399.6, C-H in CC(=O)O 412.6; ΔH 824.6 - 812.2 = 12.4 kJ/mol